**Geometry (computed, isolated molecules, Å, at the energy minimum)**

30
C9H19FSi
H -1.25 -3.33 0.40
H -0.44 -1.53 -1.09
C -2.30 -0.20 1.32
H -0.75 -2.42 1.81
H 2.25 3.16 -0.35
H -0.20 1.53 -2.41
Si 1.32 0.87 -0.55
C 1.49 2.59 0.18
H 0.64 0.02 -2.78
C -0.11 -1.55 -0.04
H 3.30 -0.14 0.56
H 0.43 -0.14 1.48
H 0.86 -2.06 -0.03
C 0.05 -0.10 0.45
H 3.73 0.57 -0.99
H 1.49 1.55 -2.92
H 0.56 3.15 0.12
H 2.92 -0.99 -0.94
F -3.54 0.45 1.29
H -2.88 -1.56 -0.20
H -1.72 0.68 -0.53
C -2.47 -1.61 0.81
H 1.78 2.54 1.23
H -1.24 1.60 0.89
C 2.97 -0.00 -0.47
H -3.19 -2.14 1.43
H -1.99 -0.21 2.36
C -1.12 -2.32 0.79
C -1.32 0.59 0.49
C 0.76 1.00 -2.33

Structure: C[Si](C)(C)[C@@H]1CCC[C@H](F)C1